Computed vibrations (isolated molecules, harmonic)

CC(C)(CC[C@]12NCO[C@H]1C[C@@H]1CCCCC[C@H]1N2)c1nnn[nH]1, C17H30N6O:

Frequencies (harmonic, cm-1): 33, 36, 57, 74, 89, 115, 126, 132, 166, 186, 208, 213, 222, 242, 250, 257, 286, 311, 318, 322, 341, 345, 352, 364, 384, 406, 444, 450, 464, 476, 507, 519, 543, 571, 592, 638, 686, 712, 721, 765, 774, 788, 800, 813, 820, 854, 862, 874, 880, 905, 927, 937, 950, 962, 968, 982, 989, 1005, 1010, 1024, 1035, 1041, 1042, 1054, 1065, 1072, 1082, 1096, 1106, 1109, 1116, 1123, 1135, 1138, 1144, 1162, 1176, 1189, 1195, 1213, 1221, 1236, 1250, 1260, 1269, 1272, 1276, 1287, 1295, 1316, 1323, 1331, 1343, 1351, 1367, 1376, 1379, 1387, 1393, 1394, 1399, 1400, 1403, 1404, 1409, 1416, 1420, 1422, 1433, 1450, 1471, 1478, 1482, 1483, 1486, 1489, 1492, 1495, 1498, 1501, 1504, 1508, 1511, 1529, 1532, 1600, 2917, 2971, 3007, 3012, 3013, 3016, 3018, 3020, 3021, 3023, 3027, 3033, 3040, 3046, 3062, 3063, 3064, 3067, 3071, 3073, 3075, 3084, 3107, 3120, 3139, 3140, 3144, 3230, 3486, 3523
Zero-point energy: 302.3 kcal/mol
Entropy at 298.15 K (vibrations below 60 cm^-1 counted as 60): 622.9 J/(mol K)
Rotational constants (GHz): 0.451, 0.149, 0.123

CC(C)(CC[C@]12NCO[C@H]1C[C@@H]1CCCCC[C@@H]1N2)c1nnn[nH]1, C17H30N6O:

Frequencies (harmonic, cm-1): 35, 37, 54, 64, 82, 126, 132, 147, 165, 172, 201, 212, 240, 245, 253, 266, 272, 294, 310, 318, 329, 345, 349, 365, 377, 412, 431, 461, 485, 501, 514, 530, 548, 572, 589, 642, 697, 715, 718, 729, 776, 791, 794, 821, 822, 839, 853, 854, 885, 901, 911, 925, 938, 962, 965, 982, 992, 1006, 1013, 1019, 1029, 1036, 1049, 1053, 1066, 1078, 1086, 1096, 1104, 1105, 1113, 1118, 1123, 1135, 1140, 1152, 1178, 1186, 1193, 1207, 1235, 1235, 1240, 1249, 1267, 1271, 1277, 1291, 1300, 1313, 1320, 1325, 1347, 1357, 1363, 1367, 1381, 1385, 1386, 1389, 1396, 1399, 1401, 1402, 1406, 1408, 1412, 1419, 1435, 1451, 1462, 1474, 1482, 1483, 1488, 1489, 1492, 1494, 1496, 1500, 1502, 1507, 1508, 1530, 1535, 1606, 2982, 3001, 3005, 3006, 3011, 3013, 3014, 3017, 3023, 3026, 3031, 3035, 3039, 3050, 3054, 3061, 3066, 3069, 3074, 3079, 3084, 3089, 3106, 3118, 3132, 3139, 3141, 3212, 3478, 3538
Zero-point energy: 302.2 kcal/mol
Entropy at 298.15 K (vibrations below 60 cm^-1 counted as 60): 623.0 J/(mol K)
Rotational constants (GHz): 0.408, 0.166, 0.144